Calculated bond strengths (gas phase, 298.15 K, some bonds left out, from a machine-learned potential, ±0.5 kcal/mol)

O=C(O)c1cncs1

bond: radicals formed; bond dissociation enthalpy (kcal/mol)
- C-O: O=[C]c1cncs1 + [OH] (hydroxyl radical); 108.2
- C-C: O=[C]O + [c]1cncs1; 111.2
- O-H: [O]C(=O)c1cncs1 + [H] (hydrogen atom); 110.9
- C-H: O=C(O)c1[c]ncs1 + [H] (hydrogen atom); 115.4
- C-H: O=C(O)c1cn[c]s1 + [H] (hydrogen atom); 111.8

CC(=O)C(F)F

- C-C: [CH3] (methyl radical) + O=[C]C(F)F; 88.5
- C-C: C[C]=O (acetyl radical) + F[CH]F; 82.4
- C-F: CC(=O)[CH]F + [F] (fluorine atom); 108.2
- C-H: [CH2]C(=O)C(F)F + [H] (hydrogen atom); 96.0
- C-H: CC(=O)[C](F)F + [H] (hydrogen atom); 94.6

CSC(C)CN

- C-S: [CH3] (methyl radical) + CC([S])CN; 73.4
- C-S: C[S] + C[CH]CN; 73.0
- C-C: CS[CH]CN + [CH3] (methyl radical); 83.0
- C-C: C[CH]SC + [CH2]N; 75.7
- C-N: [CH2]C(C)SC + [NH2] (amino radical); 85.2
- C-H: [CH2]SC(C)CN + [H] (hydrogen atom); 93.5
- C-H: CS[C](C)CN + [H] (hydrogen atom); 92.8
- C-H: [CH2]C(CN)SC + [H] (hydrogen atom); 100.8
- C-H: CSC(C)[CH]N + [H] (hydrogen atom); 90.5
- N-H: CSC(C)C[NH] + [H] (hydrogen atom); 100.3

CC(=O)NC=[O+][O-]

- C-C: [CH3] (methyl radical) + O=[C]NC=[O+][O-]; 92.7
- C-N: C[C]=O (acetyl radical) + [NH]C=[O+][O-]; 65.8
- C-H: [CH2]C(=O)NC=[O+][O-] + [H] (hydrogen atom); 97.6
- N-H: CC(=O)[N]C=[O+][O-] + [H] (hydrogen atom); 83.0
- C-H: CC(=O)N[C]=[O+][O-] + [H] (hydrogen atom); 106.0

C#CCC#CCCO

- C-C: [C]#C + [CH2]C#CCCO; 111.2
- C-C: C#C[CH2] + [C]#CCCO; 110.5
- C-C: [C]#CCC#C + [CH2]CO; 126.7
- C-C: C#CCC#C[CH2] + [CH2]O; 77.0
- C-O: C#CCC#CC[CH2] + [OH] (hydroxyl radical); 96.4
- C-H: [C]#CCC#CCCO + [H] (hydrogen atom); 133.7
- C-H: C#C[CH]C#CCCO + [H] (hydrogen atom); 80.8
- C-H: C#CCC#C[CH]CO + [H] (hydrogen atom); 90.8
- C-H: C#CCC#CC[CH]O + [H] (hydrogen atom); 95.7
- O-H: C#CCC#CCC[O] + [H] (hydrogen atom); 106.1

C=C(C)c1ccccc1 (isopropenylbenzene)

- C-C: C=[C]c1ccccc1 + [CH3] (methyl radical); 93.1
- C-C: C=[C]C + [c]1ccccc1 (phenyl radical); 112.1
- C-H: [CH]=C(C)c1ccccc1 + [H] (hydrogen atom); 111.2
- C-H: [CH2]C(=C)c1ccccc1 + [H] (hydrogen atom); 87.8
- C-H: C=C(C)c1[c]cccc1 + [H] (hydrogen atom); 111.3
- C-H: C=C(C)c1c[c]ccc1 + [H] (hydrogen atom); 112.1
- C-H: C=C(C)c1cc[c]cc1 + [H] (hydrogen atom); 112.6

CC(C)(C)CN=C=S

- C-C: [CH3] (methyl radical) + C[C](C)CN=C=S; 89.5
- C-C: C[C](C)C (tert-butyl radical) + [CH2]N=C=S; 79.4
- C-N: [CH2]C(C)(C)C + [N]=C=S; 76.1
- C-H: [CH2]C(C)(C)CN=C=S + [H] (hydrogen atom); 102.8
- C-H: CC(C)(C)[CH]N=C=S + [H] (hydrogen atom); 89.7

SN1CCOC(Br)C1

- N-S: [SH] (sulfanyl radical) + BrC1C[N]CCO1; 60.8
- C-Br: SN1C[CH]OCC1 + [Br] (bromine atom); 67.8
- S-H: [S]N1CCOC(Br)C1 + [H] (hydrogen atom); 69.2
- C-H: SN1[CH]COC(Br)C1 + [H] (hydrogen atom); 92.5
- C-H: SN1C[CH]OC(Br)C1 + [H] (hydrogen atom); 97.0
- C-H: SN1CCO[C](Br)C1 + [H] (hydrogen atom); 95.8